Computed enthalpies of isomers (gas phase, 298.15 K):

C8H12O2 (±0.8 kJ/mol)

| isomer | ΔH relative to the lowest isomer listed (kJ/mol) |
| --- | --- |
| C=CCCC(=O)/C=C/CO | 0 |
| C=CCCC(=O)/C=C\CO | 1 |

C9H7F3S (±2 kJ/mol)

| isomer | ΔH relative to the lowest isomer listed (kJ/mol) |
| --- | --- |
| CC(=S)c1ccc(C(F)(F)F)cc1 | 0 |
| FC(F)(F)CC(=S)c1ccccc1 | 8 |
| FC(F)(F)c1ccc([C@@H]2CS2)cc1 | 22 |
| FC(F)(F)c1ccc(CC=S)cc1 | 27 |

C14H13NO2 (±1.1 kJ/mol)

| isomer | ΔH relative to the lowest isomer listed (kJ/mol) |
| --- | --- |
| C(=C/c1ccncc1)/OCOc1ccccc1 | 0 |
| C(=C\c1ccncc1)/OCOc1ccccc1 | 2 |

C8H8O2 (±1.9 kJ/mol)

| isomer | ΔH relative to the lowest isomer listed (kJ/mol) |
| --- | --- |
| O=C(O)C1C=CC=CC=C1 | 0 |
| O=C(O)[C@H]1[C@@H]2C=CC=C[C@@H]21 | 4 |
| O[C@H]1[C@@H]2[C@@H](c3ccco3)[C@H]12 | 228 |
| CC#C[C@@H]1C=C1OC(C)=O | 320 |

C7H13O2PS (±0.9 kJ/mol)

| isomer | ΔH relative to the lowest isomer listed (kJ/mol) |
| --- | --- |
| CS[C@@H]1COC(=O)[C@H]1P(C)C | 0 |
| CS[C@@H]1COC(=O)[C@@H]1P(C)C | 2 |

C11H8N2O5 (±1.2 kJ/mol)

| isomer | ΔH relative to the lowest isomer listed (kJ/mol) |
| --- | --- |
| O=C[C@@H]1C(=O)NC(=O)[C@H]1c1ccc([N+](=O)[O-])cc1 | 0 |
| O=C[C@@H]1C(=O)NC(=O)[C@@H]1c1ccc([N+](=O)[O-])cc1 | 15 |

C10H12O3 (±1 kJ/mol)

| isomer | ΔH relative to the lowest isomer listed (kJ/mol) |
| --- | --- |
| O=C(O)C[C@@H]1CC[C@H]1c1ccco1 | 0 |
| O=C(O)C[C@@H]1CC[C@@H]1c1ccco1 | 0 |

C10H14N2 (±2 kJ/mol)

| isomer | ΔH relative to the lowest isomer listed (kJ/mol) |
| --- | --- |
| NCC/C=C/c1ccc(N)cc1 | 0 |
| CN(/C=C/c1ccccc1)CN | 34 |
| C=CN(C)Cc1ccc(N)cc1 | 36 |
| CCN(C)/C=C/c1ccncc1 | 43 |
| CN(C)/C=C/Cc1ccncc1 | 65 |
| C=C[C@@H](CC#N)N/C=C/C(=C)C | 141 |